Geometry and vibrations, computed (isolated molecules, Å, at the energy minimum)

COC(=O)C[C@@H](Cl)S(C)(=O)=O, C5H9ClO4S

Frequencies (harmonic, cm-1): 34, 50, 62, 110, 148, 164, 175, 190, 213, 241, 284, 308, 344, 378, 461, 516, 526, 601, 678, 750, 776, 808, 921, 968, 978, 998, 1027, 1102, 1180, 1186, 1189, 1210, 1221, 1276, 1300, 1354, 1384, 1406, 1458, 1464, 1464, 1482, 1498, 1507, 1797, 3059, 3066, 3070, 3122, 3143, 3155, 3168, 3187, 3190
Zero-point energy: 391 kJ/mol
Entropy at 298.15 K (vibrations below 60 cm^-1 counted as 60): 472.1 J/(mol K)
Rotational constants (GHz): 1.634, 0.461, 0.417

20
C5H9ClO4S
C 2.6350 -2.8416 1.0141
O 2.2681 -1.4790 0.7539
C 1.0409 -1.3241 0.2525
O 0.2743 -2.2281 0.0411
C 0.7587 0.1264 -0.0523
C -0.7318 0.3886 -0.0351
Cl -1.3746 0.3573 1.6162
S -1.0346 1.9881 -0.8054
C -2.7813 2.1954 -0.7021
O -0.6783 1.8077 -2.1830
O -0.3987 3.0018 -0.0225
H 1.9520 -3.2805 1.7358
H 2.6064 -3.4191 0.0945
H 3.6418 -2.7983 1.4112
H 1.2765 0.7781 0.6467
H 1.1414 0.3315 -1.0551
H -1.2656 -0.3610 -0.6145
H -3.2691 1.3501 -1.1794
H -2.9871 3.1098 -1.2540
H -3.0740 2.2968 0.3374

C=Cc1ccsc1C(F)F, C7H6F2S

Frequencies (harmonic, cm-1): 44, 64, 127, 141, 208, 252, 328, 380, 437, 519, 558, 594, 596, 667, 708, 778, 806, 871, 904, 928, 991, 1015, 1050, 1077, 1082, 1123, 1207, 1275, 1341, 1374, 1418, 1443, 1458, 1486, 1578, 1683, 3100, 3158, 3195, 3225, 3250, 3257
Zero-point energy: 297 kJ/mol
Entropy at 298.15 K (vibrations below 60 cm^-1 counted as 60): 405.4 J/(mol K)
Rotational constants (GHz): 1.311, 1.175, 0.697

16
C7H6F2S
C 1.9674 -0.1235 1.6656
C 1.2269 0.3821 0.6744
C -0.0049 -0.2208 0.1688
C -0.5925 -1.4289 0.6512
C -1.7427 -1.7613 -0.0001
S -2.1421 -0.6247 -1.2102
C -0.7565 0.3175 -0.8519
C -0.5017 1.5604 -1.6281
F -0.4583 2.6484 -0.8101
F 0.7078 1.5081 -2.2519
H 2.8674 0.3769 1.9890
H 1.7013 -1.0384 2.1759
H 1.5404 1.3014 0.1994
H -0.1766 -2.0253 1.4477
H -2.3752 -2.6161 0.1674
H -1.2605 1.7443 -2.3873

CC(=O)COC(=O)NCN, C5H10N2O3

Frequencies (harmonic, cm-1): 41, 49, 64, 108, 118, 122, 212, 280, 333, 343, 383, 450, 462, 481, 554, 648, 699, 790, 829, 850, 879, 900, 977, 995, 1054, 1103, 1137, 1169, 1212, 1249, 1297, 1308, 1390, 1406, 1410, 1418, 1459, 1476, 1487, 1491, 1545, 1670, 1788, 1800, 3046, 3066, 3092, 3116, 3122, 3147, 3167, 3511, 3597, 3647
Zero-point energy: 430 kJ/mol
Entropy at 298.15 K (vibrations below 60 cm^-1 counted as 60): 441.6 J/(mol K)
Rotational constants (GHz): 2.702, 0.756, 0.682

20
C5H10N2O3
C 0.4474 -1.1001 3.1541
C -0.2536 -0.6225 1.9132
O -0.8108 -1.3625 1.1398
C -0.2083 0.8784 1.6822
O -0.7358 1.2330 0.4228
C 0.0577 0.8542 -0.6112
O 1.1890 0.4449 -0.4750
N -0.5748 1.0280 -1.7923
C 0.0298 0.4728 -2.9990
N 0.1320 -0.9628 -3.0662
H 1.5213 -1.0987 2.9632
H 0.2612 -0.4332 3.9954
H 0.1275 -2.1090 3.3932
H 0.8176 1.2297 1.7937
H -0.8344 1.3699 2.4258
H -1.5708 1.1497 -1.7469
H 1.0306 0.8874 -3.0786
H -0.5601 0.8337 -3.8376
H 0.7107 -1.2961 -2.3064
H -0.7760 -1.3968 -2.9703

O=CCN(C=O)CCCl, C5H8ClNO2

Frequencies (harmonic, cm-1): 43, 54, 97, 123, 171, 197, 278, 309, 334, 386, 503, 605, 681, 721, 799, 822, 903, 947, 1012, 1025, 1061, 1078, 1191, 1241, 1250, 1312, 1348, 1385, 1400, 1410, 1426, 1459, 1462, 1489, 1490, 1751, 1795, 2934, 2988, 3034, 3070, 3080, 3103, 3134, 3175
Zero-point energy: 347 kJ/mol
Entropy at 298.15 K (vibrations below 60 cm^-1 counted as 60): 414.6 J/(mol K)
Rotational constants (GHz): 1.661, 0.975, 0.736

17
C5H8ClNO2
O -0.5981 -2.1255 -1.6005
C 0.4744 -1.5983 -1.7442
C 0.8517 -0.2658 -1.1366
N -0.1830 0.3182 -0.3326
C -0.8816 1.3999 -0.7566
O -1.7774 1.9233 -0.1257
C -0.5579 -0.2914 0.9300
C -0.0565 0.4919 2.1234
Cl 1.7331 0.5263 2.1687
H 1.2742 -2.0756 -2.3385
H 1.7686 -0.4024 -0.5563
H 1.1047 0.4139 -1.9538
H -0.5485 1.7681 -1.7381
H -1.6463 -0.3278 0.9825
H -0.1780 -1.3099 0.9495
H -0.3935 1.5218 2.0781
H -0.3860 0.0332 3.0507

C=C(C)/C=C\[Si](C)(C)C, C8H16Si

Frequencies (harmonic, cm-1): 29, 50, 117, 128, 149, 152, 168, 178, 193, 208, 217, 228, 289, 359, 398, 482, 578, 625, 677, 679, 700, 702, 704, 771, 776, 790, 855, 864, 871, 890, 922, 982, 1009, 1030, 1069, 1204, 1281, 1283, 1285, 1293, 1401, 1412, 1444, 1457, 1462, 1463, 1468, 1472, 1480, 1487, 1500, 1638, 1688, 3025, 3028, 3028, 3029, 3090, 3091, 3106, 3106, 3108, 3110, 3113, 3122, 3126, 3127, 3144, 3239
Zero-point energy: 563 kJ/mol
Entropy at 298.15 K (vibrations below 60 cm^-1 counted as 60): 471.8 J/(mol K)
Rotational constants (GHz): 2.137, 0.815, 0.785

25
C8H16Si
C 1.4427 1.9047 0.3492
C 1.1238 1.5417 -0.8970
C 0.5911 2.5143 -1.9083
C 1.3200 0.1570 -1.3686
C 0.7798 -0.9464 -0.8253
Si -0.5008 -1.0949 0.5346
C -1.8270 0.2104 0.3655
C -1.2771 -2.7803 0.2986
C 0.2502 -1.0305 2.2466
H 1.3093 2.9243 0.6854
H 1.8672 1.1944 1.0437
H 0.5383 3.5212 -1.4997
H 1.2271 2.5318 -2.7951
H -0.4059 2.2158 -2.2362
H 1.9455 0.0616 -2.2542
H 1.0591 -1.8825 -1.3062
H -2.6053 0.0543 1.1149
H -1.4258 1.2141 0.4982
H -2.2958 0.1584 -0.6182
H -1.7382 -2.8684 -0.6862
H -0.5319 -3.5724 0.3891
H -2.0492 -2.9642 1.0474
H -0.4802 -1.3595 2.9883
H 1.1203 -1.6840 2.3223
H 0.5628 -0.0208 2.5111

CCNCC(C)C, C6H15N

Frequencies (harmonic, cm-1): 65, 82, 129, 152, 220, 246, 254, 303, 310, 411, 451, 497, 790, 820, 844, 922, 933, 941, 968, 986, 1066, 1111, 1136, 1171, 1177, 1209, 1235, 1275, 1317, 1330, 1373, 1380, 1403, 1410, 1418, 1434, 1486, 1494, 1496, 1505, 1507, 1510, 1514, 1520, 1530, 2935, 2944, 2998, 3027, 3029, 3033, 3038, 3054, 3097, 3102, 3111, 3112, 3130, 3133, 3492
Zero-point energy: 542 kJ/mol
Entropy at 298.15 K (vibrations below 60 cm^-1 counted as 60): 393.9 J/(mol K)
Rotational constants (GHz): 6.282, 1.078, 0.979

22
C6H15N
C -2.1212 1.9490 -1.7761
C -1.7954 0.6090 -1.1475
N -0.4676 0.6258 -0.5536
C -0.0908 -0.6625 0.0062
C 1.3153 -0.6427 0.5896
C 1.7161 -2.0429 1.0341
C 1.4259 0.3471 1.7410
H -1.4111 2.1875 -2.5691
H -3.1181 1.9392 -2.2138
H -2.0738 2.7400 -1.0303
H -1.9025 -0.1908 -1.8958
H -2.5097 0.3889 -0.3516
H 0.2057 0.8801 -1.2679
H -0.1643 -1.4723 -0.7369
H -0.8030 -0.9022 0.8024
H 1.9996 -0.3268 -0.2066
H 2.7277 -2.0487 1.4390
H 1.6771 -2.7521 0.2072
H 1.0435 -2.4003 1.8163
H 2.4479 0.3939 2.1172
H 0.7795 0.0378 2.5652
H 1.1191 1.3432 1.4312